A relaxed molecule, computed positions (nm). Atoms in the order of the SMILES, hydrogens last

atom x y z
C1 0.4430 0.0696 0.0001
S2 0.3582 0.0303 0.1501
O3 0.3086 0.1529 0.2053
O4 0.4437 -0.0553 0.2271
C5 0.2204 -0.0651 0.0950
C6 0.2322 -0.2035 0.0872
C7 0.1234 -0.2764 0.0410
C8 0.0060 -0.2117 0.0042
C9 -0.0061 -0.0726 0.0125
C10 -0.1316 -0.0044 -0.0250
C11 -0.1768 0.1069 0.0462
C12 -0.2946 0.1713 0.0118
C13 -0.3713 0.1263 -0.0959
N14 -0.4861 0.1947 -0.1350
C15 -0.3266 0.0152 -0.1679
C16 -0.2089 -0.0490 -0.1325
C17 0.1036 0.0005 0.0584
H18 0.4743 -0.0226 -0.0479
H19 0.3768 0.1272 -0.0639
H20 0.5295 0.1289 0.0291
H21 0.3236 -0.2515 0.1190
H22 0.1293 -0.3842 0.0356
H23 -0.0789 -0.2701 -0.0288
H24 -0.1203 0.1425 0.1313
H25 -0.3279 0.2570 0.0689
H26 -0.5301 0.2483 -0.0621
H27 -0.5529 0.1393 -0.1858
H28 -0.3837 -0.0198 -0.2529
H29 -0.1753 -0.1333 -0.1912
H30 0.0988 0.1083 0.0661

Bonds of each atom but hydrogen, with their lengths:
C1: S2 0.1767, H18 0.1086, H19 0.1086, H20 0.1088
S2: C1 0.1767, O3 0.1433, O4 0.1434, C5 0.1764
O3: S2 0.1433
O4: S2 0.1434
C5: S2 0.1764, C6 0.1391, C17 0.1389
C6: C5 0.1391, C7 0.1389, H21 0.1080
C7: C6 0.1389, C8 0.1390, H22 0.1081
C8: C7 0.1390, C9 0.1399, H23 0.1082
C9: C8 0.1399, C10 0.1477, C17 0.1396
C10: C9 0.1477, C11 0.1396, C16 0.1397
C11: C10 0.1396, C12 0.1386, H24 0.1082
C12: C11 0.1386, C13 0.1397, H25 0.1082
C13: C12 0.1397, N14 0.1392, C15 0.1397
N14: C13 0.1392, H26 0.1006, H27 0.1006
C15: C13 0.1397, C16 0.1387, H28 0.1082
C16: C10 0.1397, C15 0.1387, H29 0.1081
C17: C5 0.1389, C9 0.1396, H30 0.1082

Double bonds: S2=O3, S2=O4
Aromatic bonds: C5:C6, C5:C17, C6:C7, C7:C8, C8:C9, C9:C17, C10:C11, C10:C16, C11:C12, C12:C13, C13:C15, C15:C16

SMILES: CS(=O)(=O)c1cccc(-c2ccc(N)cc2)c1